Geometry (computed, gas phase, Å, at the energy minimum)

C#CC[C@@H](OC(C)=O)[Si](C)(C)C, C9H16O2Si:

28
C#CC[C@@H](OC(C)=O)[Si](C)(C)C
H -0.0072 0.2155 -2.2251
H 3.0597 -0.7369 0.3031
C 2.1889 -0.4983 -0.3104
C 0.4416 2.2110 -1.7694
H -3.7768 -1.7678 -0.8247
H -3.0366 -2.5761 0.5515
C 0.2506 -1.2225 1.9931
C 1.1790 3.1641 -1.8007
H 1.0333 -1.3798 2.7372
H -0.6504 -0.9120 2.5250
H 2.2267 1.3477 2.3499
O -0.6037 -1.8810 -1.0563
H 0.0538 -2.1763 1.5061
C -0.4502 1.0569 -1.6938
H 1.6249 2.4061 1.0713
Si 0.7953 0.0861 0.7767
O -1.8686 -0.2402 -0.1967
H 1.8311 4.0007 -1.8390
C -2.9013 -2.3229 -0.4994
H 0.5699 1.9460 2.4095
C 1.3542 1.5887 1.7399
H 1.9051 -1.3871 -0.8706
H -1.3950 1.3007 -2.1842
H -1.1293 1.5489 0.2697
H -2.7851 -3.2331 -1.0767
C -0.7315 0.6684 -0.2376
C -1.6642 -1.4870 -0.6338
H 2.4857 0.2803 -1.0146

Rotational constants (GHz): 1.059, 0.652, 0.505

C#CC/C=C\C=N\O, C6H7NO:

15
C#CC/C=C\C=N\O
C 2.8015 -2.1150 -0.9205
H -2.0028 0.2126 -1.1860
H 3.3405 -3.0156 -1.0787
C 0.0854 0.0767 -1.1851
H -0.4747 0.6853 1.5021
C 1.4362 0.1439 -0.5276
H 2.0026 0.9741 -0.9564
C 2.1948 -1.0911 -0.7338
N -2.4999 0.7892 1.2184
O -2.4997 1.0829 2.5840
C -1.3020 0.6028 0.8042
H 1.3531 0.3397 0.5394
H 0.0977 -0.1661 -2.2399
H -3.4333 1.1967 2.7748
C -1.0994 0.2839 -0.5951

Rotational constants (GHz): 5.941, 0.757, 0.711

C=C/C=C(/C(=O)CF)c1ccc(C#N)cc1, C13H10FNO:

26
C=C/C=C(/C(=O)CF)c1ccc(C#N)cc1
H 0.6226 -2.3272 -1.5493
C 1.7785 -0.6663 -3.2242
H 0.9498 0.7358 -1.8961
C -0.4703 2.9337 1.4767
C 0.5216 -1.2970 -1.2336
C -0.5753 4.2694 1.9892
H -1.0552 -3.8806 -0.5566
H -2.5947 2.6464 1.3698
C 0.7870 2.3686 1.2621
H 1.8517 0.6334 0.5993
H -2.4161 0.3433 0.4937
H -0.8418 -4.1753 1.1871
C -1.5223 0.9119 0.6991
H 2.1951 0.0736 -3.8910
C -0.2689 0.3412 0.4641
C -1.6257 2.2022 1.1954
C 1.0945 -0.3109 -2.1276
C -0.1360 -1.0301 -0.0813
C -0.8078 -2.1238 0.6632
F 0.8364 -3.8223 0.1304
O -1.6503 -1.9011 1.5104
H 1.6771 2.9359 1.4918
C -0.5093 -3.5821 0.3400
N -0.6586 5.3496 2.3985
C 0.8798 1.0796 0.7589
H 1.9381 -1.7079 -3.4698

Rotational constants (GHz): 0.924, 0.289, 0.239

CO[C@@](N)(C#N)CC(F)F, C5H8F2N2O:

18
CO[C@@](N)(C#N)CC(F)F
C 0.8652 -1.2770 -1.1638
H 1.9441 0.7387 0.0547
H -0.9960 -0.3196 -2.6190
H -2.2388 -0.4070 -1.3453
H 0.1054 2.1274 1.0378
C 1.2029 0.2674 0.6982
C -1.4778 0.2203 -1.8018
O -0.5130 0.6288 -0.8361
C 0.1456 -0.4214 -0.1770
H 1.7024 -0.4700 1.3247
N -0.7971 -1.2716 0.5148
N 1.4381 -1.9271 -1.9287
H -1.9193 1.1349 -2.1821
H -0.4349 -2.2047 0.6452
C 0.6267 1.3447 1.5799
H -1.0337 -0.8791 1.4150
F -0.2500 0.8092 2.4834
F 1.6300 1.9062 2.2999

Rotational constants (GHz): 2.105, 0.837, 0.755

CP(C)NC(=O)NC=O, C4H9N2O2P:

18
CP(C)NC(=O)NC=O
H -1.2373 -1.5420 1.2946
C -1.8956 1.2474 0.8147
H 0.4854 0.2675 -1.6436
H 3.0407 -0.0231 0.5823
O 0.8271 -0.2010 1.4407
N 2.3833 0.0800 -0.1730
C 1.0367 -0.0150 0.2605
N 0.1076 0.1156 -0.7154
H -1.6776 2.2518 0.4554
H -1.2908 1.0267 1.6912
P -1.6170 0.0488 -0.5370
H 3.9749 0.3079 -1.4393
H -2.8888 -1.6103 0.6326
H -1.5619 -2.3511 -0.2602
C -1.8312 -1.5155 0.3840
H -2.9528 1.2065 1.0792
O 2.2191 0.4233 -2.4374
C 2.8783 0.2828 -1.4292

Rotational constants (GHz): 2.506, 0.839, 0.750

CCc1ccc(-c2ccco2)s1, C10H10OS:

22
CCc1ccc(-c2ccco2)s1
C 3.4639 -2.0639 -1.4580
H -0.0873 3.0481 0.2147
O 2.7991 -0.9045 -1.1996
H -3.4994 1.7592 -0.4773
S -0.7175 -0.4638 0.6298
C -3.5842 1.3297 0.5197
C 2.7853 -3.1252 -0.9603
H -2.2960 2.7718 1.4764
C -0.0635 1.9683 0.2319
H -4.4961 1.7053 0.9819
H 1.9008 1.5923 -0.7344
H 3.0827 -4.1565 -1.0214
H -2.4760 1.2747 2.3669
C 1.0094 1.1891 -0.2799
H 0.8308 -3.1321 0.1625
C 0.7993 -0.1558 -0.1313
C 1.6104 -2.5915 -0.3449
C -1.0759 1.2198 0.7620
C 1.6677 -1.2414 -0.5188
H -3.6786 0.2499 0.4117
H 4.3878 -1.9629 -1.9952
C -2.3629 1.6893 1.3635

Rotational constants (GHz): 2.676, 0.423, 0.377